Reaction enthalpies from bond strengths, calculated (gas phase, 298.15 K, bond dissociation enthalpies in kcal/mol, machine-learned potential, ±0.5 kcal/mol):

COC(=O)COC(=O)C(O)S + F (hydrogen fluoride) → OC(F)S + COC(=O)COC=O: ΔH 10.6 kcal/mol
  broken: C-C in COC(=O)COC(=O)C(O)S 86.8, F-H in F (hydrogen fluoride) 136.3
  formed: C-F in OC(F)S 112.2, C-H in COC(=O)COC=O 100.3

CC(C)N1CCOC(C#N)C1 + [H][H] (hydrogen) → N#CC1CNCCO1 + CCC (propane): ΔH -10.8 kcal/mol
  broken: N-C in CC(C)N1CCOC(C#N)C1 80.2, H-H in [H][H] (hydrogen) 104.1
  formed: N-H in N#CC1CNCCO1 96.7, C-H in CCC (propane) 98.4